Vibrations of C=CC[C@H](Cl)COC(C)=O, C7H11ClO2 (computed, isolated molecules, harmonic)

Vibrational wavenumbers, cm⁻¹: 36, 46, 70, 74, 90, 107, 206, 248, 262, 319, 360, 432, 475, 493, 610, 657, 693, 733, 857, 887, 922, 944, 951, 1003, 1025, 1071, 1076, 1083, 1099, 1177, 1253, 1267, 1270, 1306, 1322, 1355, 1380, 1408, 1425, 1458, 1480, 1481, 1488, 1490, 1694, 1803, 3044, 3066, 3092, 3097, 3123, 3141, 3142, 3164, 3168, 3183, 3236
Zero-point energy: 107.7 kcal/mol
Entropy at 298.15 K (vibrations below 60 cm^-1 counted as 60): 455.8 J/(mol K)
Rotational constants (GHz): 1.477, 0.743, 0.543